# Geometry (computed, isolated molecules, Å, at the energy minimum)

18
C5H9NO3
C 1.318 0.293 -1.917
H -2.235 -0.132 -0.372
O 0.709 1.013 0.604
H -1.159 1.063 2.246
N -3.157 0.525 2.123
C 2.463 -1.323 -0.664
H 1.848 1.056 -1.347
H 1.631 -1.615 -0.023
C -1.547 0.300 0.340
C -0.171 0.537 -0.077
H 1.164 0.585 -2.950
H 3.105 -2.182 -0.832
H 3.024 -0.528 -0.171
C -1.907 0.632 1.593
H -3.257 0.560 3.118
H -3.843 -0.020 1.634
O 0.008 0.141 -1.364
O 2.006 -0.905 -1.940
SMILES: COCOC(=O)/C=C/N

18
C5H9NO3
H -1.684 -2.402 0.836
C 0.021 -0.715 -0.053
H 1.760 0.006 1.564
H 0.380 2.722 -0.449
O 0.987 1.827 1.325
H -2.874 -3.309 -0.068
O 0.986 0.199 -0.339
H -2.183 -2.368 -2.069
H -0.398 -0.738 -2.193
H 0.462 3.749 1.000
H 2.638 1.056 0.386
C -0.678 -1.150 -1.239
O -0.193 -1.107 1.081
C 0.947 2.945 0.456
C 1.668 0.753 0.784
H 1.958 3.254 0.178
C -1.678 -2.066 -1.162
N -2.119 -2.657 -0.037
SMILES: COCOC(=O)/C=C\N